Calculated reaction enthalpies from bond strengths (gas phase, 298.15 K, bond dissociation enthalpies in kJ/mol, ±2 kJ/mol)

C=CCCCCC(C)=O + hydrogen sulfide (S) -> C=CCS + CCCC(C)=O
Broken: C-C in C=CCCCCC(C)=O 313, S-H in hydrogen sulfide (S) 380
Formed: C-S in C=CCS 253, C-H in CCCC(C)=O 424
ΔH = 693 - 677 = 16 kJ/mol

N#CN1CC(Cc2ccccc2)CC1=O + chloromethane (CCl) -> methane (C) + N#CN1CC(Cl)(Cc2ccccc2)CC1=O
Broken: H-C in N#CN1CC(Cc2ccccc2)CC1=O 406, C-Cl in chloromethane (CCl) 350
Formed: H-C in methane (C) 438, C-Cl in N#CN1CC(Cl)(Cc2ccccc2)CC1=O 341
ΔH = 756 - 779 = -23 kJ/mol

C#Cc1ccnc(Br)c1 + chlorine (ClCl) -> chloroacetylene (C#CCl) + Clc1ccnc(Br)c1
Broken: C-C in C#Cc1ccnc(Br)c1 579, Cl-Cl in chlorine (ClCl) 242
Formed: C-Cl in chloroacetylene (C#CCl) 459, C-Cl in Clc1ccnc(Br)c1 401
ΔH = 821 - 860 = -39 kJ/mol